Geometry and vibrations of CO[C@H](Br)CCSC, C5H11BrOS, calculated (gas phase, Å, at the energy minimum)

19
C5H11BrOS
C -0.648 0.329 0.895
C 1.389 -2.174 1.550
H -0.503 -0.567 -1.084
H 0.012 0.641 -2.948
H -1.021 -0.583 1.360
H -1.193 1.166 1.334
H 0.352 -2.456 1.386
H 2.024 -3.020 1.297
C -0.611 1.456 -2.574
H -0.203 2.408 -2.896
H -1.628 1.341 -2.948
C 0.845 0.503 1.156
H 1.029 0.581 2.228
O -0.606 1.474 -1.154
H 1.543 -1.918 2.597
Br -2.915 -0.076 -0.796
C -0.959 0.284 -0.579
H 1.201 1.419 0.688
S 1.891 -0.810 0.488

Harmonic vibrations (cm^-1): 30, 44, 95, 130, 160, 186, 196, 201, 269, 296, 372, 423, 514, 666, 678, 748, 813, 903, 974, 983, 988, 1070, 1096, 1155, 1185, 1191, 1218, 1233, 1288, 1327, 1358, 1368, 1420, 1462, 1474, 1484, 1485, 1494, 1499, 1516, 3027, 3042, 3054, 3063, 3087, 3102, 3114, 3126, 3130, 3146, 3162
Zero-point energy: 4.280 eV
Entropy at 298.15 K (vibrations below 60 cm^-1 counted as 60): 439.0 J/(mol K)
Rotational constants (GHz): 1.795, 0.562, 0.478